Isomers, computed (gas phase, 298.15 K)

C7H13N3 (±0.8 kJ/mol)

isomer: relative enthalpy (kJ/mol)
CN(C)/C=C/N(C)CC#N: 0
CN(C)/C=C\N(C)CC#N: 5

C4H9ClS (±1.2 kJ/mol)

CC[C@@H](Cl)CS: 0
CCSCCCl: 19
CCCSCCl: 24

C17H23NO3 (±1.3 kJ/mol)

NC(=O)[C@@H]1CC[C@@](OCC2CCC2)(Oc2ccccc2)C1: 0
NC(=O)[C@@H]1CC[C@](OCC2CCC2)(Oc2ccccc2)C1: 3

C15H27ClN2O2S (±4 kJ/mol)

CN[C@@]1(CCO)CC[C@](Cl)(NC(=O)[C@H]2CCC[C@@H]2C)SC1: 0
CO[C@@H]1CCC[C@H](Cl)SC[C@@H]1N[C@H]1OCN[C@@H]2CCC[C@@H]21: 151

C10H12F3NO (±3 kJ/mol)

Nc1ccc(CCCOC(F)(F)F)cc1: 0
CC(C)(C)c1cccnc1OC(F)(F)F: 12
CCc1cccc(NCOC(F)(F)F)c1: 14
COC[C@@H](N)c1ccc(C(F)(F)F)cc1: 66
CNc1ccccc1COCC(F)(F)F: 70
NCCOCc1ccc(C(F)(F)F)cc1: 73
CN(C)COc1cccc(C(F)(F)F)c1: 89
CN(C)c1cccc(OCC(F)(F)F)c1: 101

C6H7F2NO3 (±0.9 kJ/mol)

NC(=O)[C@@H]1C(=O)OC[C@H]1C(F)F: 0
NC(=O)[C@@H]1C(=O)OC[C@@H]1C(F)F: 7

C14H12O3S (±3 kJ/mol)

CSc1cc2ccccc2cc1C(=O)OC(C)=O: 0
O=C(Cc1ccccc1)OC(=O)Cc1cccs1: 35
O=C(CCC(=O)c1cccs1)Oc1ccccc1: 56
O=C(/C=C(\O)c1cccs1)COc1ccccc1: 125
CC(=O)CC(=O)c1ccsc1Oc1ccccc1: 130
O=C(/C=C/Oc1ccccc1)OCc1cccs1: 151

C17H27NO2S (±1.3 kJ/mol)

NC(=O)[C@@H]1SCC[C@]2(/C=C/C3CCCCC3)COCC[C@@H]12: 0
NC(=O)[C@@H]1SCC[C@@]2(/C=C\C3CCCCC3)COCC[C@H]12: 5
NC(=O)[C@@H]1SCC[C@@]2(/C=C/C3CCCCC3)COCC[C@@H]12: 13
NC(=O)[C@@H]1SCC[C@@]2(/C=C\C3CCCCC3)COCC[C@@H]12: 27